Computed positions (Å), relaxed molecules. Atoms in the order of the SMILES, hydrogens last

C/N=C(\CC(F)(F)F)C(C)(C)C:

atom x y z
C1 -1.087 2.492 -0.810
N2 -1.103 1.047 -0.720
C3 -0.143 0.378 -0.225
C4 1.146 0.984 0.324
C5 1.044 1.582 1.708
F6 2.244 2.028 2.106
F7 0.633 0.699 2.623
F8 0.203 2.620 1.766
C9 -0.215 -1.147 -0.285
C10 0.103 -1.788 1.068
C11 0.811 -1.624 -1.322
C12 -1.602 -1.600 -0.729
H13 -0.103 2.956 -0.717
H14 -1.725 2.901 -0.029
H15 -1.520 2.770 -1.768
H16 1.505 1.778 -0.328
H17 1.927 0.232 0.382
H18 1.104 -1.545 1.422
H19 -0.611 -1.475 1.828
H20 0.043 -2.872 0.969
H21 0.761 -2.710 -1.412
H22 1.833 -1.366 -1.044
H23 0.600 -1.191 -2.300
H24 -2.365 -1.261 -0.029
H25 -1.624 -2.690 -0.770
H26 -1.854 -1.203 -1.708

Angles: C1–N2–C3 123°, N2–C3–C4 125°, N2–C3–C9 118°, C4–C3–C9 117°, C3–C4–C5 115°, C4–C5–F6 110°, C4–C5–F7 113°, C4–C5–F8 113°, F6–C5–F7 107°, F6–C5–F8 107°, F7–C5–F8 107°, C3–C9–C10 112°, C3–C9–C11 108°, C3–C9–C12 111°, C10–C9–C11 109°, C10–C9–C12 109°, C11–C9–C12 109°

CS(=O)(=O)/C=C\C=C\CO:

atom x y z
C1 -1.028 -2.603 0.387
S2 -0.518 -1.631 1.772
O3 -1.393 -0.497 1.842
O4 -0.379 -2.504 2.899
C5 1.103 -1.108 1.340
C6 1.389 -0.105 0.494
C7 0.450 0.724 -0.236
C8 0.868 1.679 -1.076
C9 -0.043 2.585 -1.843
O10 -1.414 2.372 -1.597
H11 -1.030 -1.980 -0.503
H12 -0.355 -3.448 0.278
H13 -2.036 -2.944 0.617
H14 1.876 -1.680 1.833
H15 2.440 0.109 0.328
H16 -0.608 0.565 -0.083
H17 1.931 1.844 -1.222
H18 0.239 3.624 -1.644
H19 0.100 2.423 -2.912
H20 -1.594 2.576 -0.677

Angles: C1–S2–O3 107°, C1–S2–O4 108°, C1–S2–C5 104°, O3–S2–O4 120°, O3–S2–C5 110°, O4–S2–C5 107°, S2–C5–C6 125°, C5–C6–C7 127°, C6–C7–C8 121°, C7–C8–C9 124°, C8–C9–O10 114°

[N-]=[N+]=NC(=O)C/C=C/CC(F)(F)F:

atom x y z
N1 5.375 0.095 2.095
N2 4.327 0.458 1.924
N3 3.174 0.931 1.812
C4 2.439 0.292 0.773
O5 2.879 -0.600 0.093
C6 1.069 0.902 0.638
C7 0.195 0.145 -0.306
C8 -1.024 -0.284 0.010
C9 -1.902 -1.035 -0.940
C10 -3.175 -0.291 -1.253
F11 -3.882 -0.033 -0.144
F12 -2.939 0.880 -1.853
F13 -3.963 -1.003 -2.068
H14 0.622 0.978 1.629
H15 1.222 1.928 0.293
H16 0.601 -0.056 -1.291
H17 -1.425 -0.093 0.999
H18 -1.391 -1.217 -1.884
H19 -2.202 -1.997 -0.523

Angles: N1–N2–N3 175°, N2–N3–C4 112°, N3–C4–O5 124°, N3–C4–C6 111°, O5–C4–C6 126°, C4–C6–C7 113°, C6–C7–C8 123°, C7–C8–C9 123°, C8–C9–C10 112°, C9–C10–F11 112°, C9–C10–F12 112°, C9–C10–F13 111°, F11–C10–F12 107°, F11–C10–F13 107°, F12–C10–F13 107°

COC/C=C(\C)B(O)O:

atom x y z
C1 0.340 -3.424 -1.067
O2 0.419 -2.036 -1.286
C3 0.041 -1.311 -0.137
C4 0.156 0.149 -0.452
C5 -0.129 1.161 0.379
C6 -0.615 0.918 1.784
B7 0.050 2.645 -0.079
O8 0.449 3.041 -1.325
O9 -0.210 3.623 0.835
H10 0.638 -3.917 -1.986
H11 -0.681 -3.725 -0.811
H12 1.009 -3.735 -0.258
H13 0.689 -1.580 0.708
H14 -0.987 -1.570 0.148
H15 0.514 0.333 -1.460
H16 -1.561 1.431 1.955
H17 0.090 1.327 2.507
H18 -0.754 -0.140 2.004
H19 0.612 2.312 -1.924
H20 -0.071 4.496 0.465

Angles: C1–O2–C3 111°, O2–C3–C4 108°, C3–C4–C5 126°, C4–C5–C6 122°, C4–C5–B7 121°, C6–C5–B7 118°, C5–B7–O8 125°, C5–B7–O9 118°, O8–B7–O9 117°